Calculated enthalpies of isomers (gas phase, 298.15 K):

**C10H15N5O5 (±1.3 kJ/mol)**

{"isomer": "CO[C@H]1[C@H](C(=O)c2nnn[nH]2)[C@H](O)CCN[C@H]1C(=O)O", "delta_h_relative_to_the_lowest_isomer_listed_kj_per_mol": 3.7}
{"isomer": "CO[C@H]1[C@H](C(=O)c2nnn[nH]2)[C@@H](O)CCN[C@@H]1C(=O)O", "delta_h_relative_to_the_lowest_isomer_listed_kj_per_mol": 8.9}
{"isomer": "CO[C@H]1[C@H](C(=O)c2nnn[nH]2)[C@H](O)CCN[C@@H]1C(=O)O", "delta_h_relative_to_the_lowest_isomer_listed_kj_per_mol": 0.0}
{"isomer": "CO[C@H]1[C@@H](C(=O)c2nnn[nH]2)[C@H](O)CCN[C@@H]1C(=O)O", "delta_h_relative_to_the_lowest_isomer_listed_kj_per_mol": 10.9}

**C11H9ClN2O4 (±3 kJ/mol)**

{"isomer": "CO[C@H]1c2cc(C#N)ccc2[C@H]([N+](=O)[O-])O[C@H]1Cl", "delta_h_relative_to_the_lowest_isomer_listed_kj_per_mol": 51.7}
{"isomer": "O=C(Cc1cccc(O)c1Cl)c1oncc1NO", "delta_h_relative_to_the_lowest_isomer_listed_kj_per_mol": 0.0}

**C12H12N4O2S (±3 kJ/mol)**

{"isomer": "O=C(Oc1cccc2c1CCCCS2)n1cnnn1", "delta_h_relative_to_the_lowest_isomer_listed_kj_per_mol": 83.8}
{"isomer": "O=C(Oc1cncc2cncnc12)[C@H]1NCCCS1", "delta_h_relative_to_the_lowest_isomer_listed_kj_per_mol": 0.0}
{"isomer": "Cc1ccc(Sc2nc3c(n2C(N)=O)CCO3)cn1", "delta_h_relative_to_the_lowest_isomer_listed_kj_per_mol": 3.3}
{"isomer": "CC(C)[C@]1(C(=O)c2ccsn2)Cc2ncnnc2O1", "delta_h_relative_to_the_lowest_isomer_listed_kj_per_mol": 109.7}
{"isomer": "CC(=O)Nc1ccnc([C@H](O)[C@H]2Cc3snnc32)c1", "delta_h_relative_to_the_lowest_isomer_listed_kj_per_mol": 130.5}

**C6H10F3NO2 (±2 kJ/mol)**

{"isomer": "O=CN(CCCO)CC(F)(F)F", "delta_h_relative_to_the_lowest_isomer_listed_kj_per_mol": 0.0}
{"isomer": "N[C@H]1COCC[C@@H]1OC(F)(F)F", "delta_h_relative_to_the_lowest_isomer_listed_kj_per_mol": 21.5}
{"isomer": "CO[C@]1(OC(F)(F)F)CCNC1", "delta_h_relative_to_the_lowest_isomer_listed_kj_per_mol": 60.2}

**C9H13N5O4 (±1.2 kJ/mol)**

{"isomer": "O=C(Nc1n[nH]nc1CCO)N[C@H]1C[C@@H]2O[C@@H]2O1", "delta_h_relative_to_the_lowest_isomer_listed_kj_per_mol": 7.1}
{"isomer": "O=C(Nc1n[nH]nc1CCO)N[C@H]1C[C@H]2O[C@H]2O1", "delta_h_relative_to_the_lowest_isomer_listed_kj_per_mol": 0.0}

**C6H5ClN2O (±1.9 kJ/mol)**

{"isomer": "NC(=O)c1ccc(Cl)nc1", "delta_h_relative_to_the_lowest_isomer_listed_kj_per_mol": 12.4}
{"isomer": "Clc1nccc([C@H]2CO2)n1", "delta_h_relative_to_the_lowest_isomer_listed_kj_per_mol": 193.7}
{"isomer": "NC(=O)c1ccc(Cl)cn1", "delta_h_relative_to_the_lowest_isomer_listed_kj_per_mol": 0.0}

**C7H7ClO (±1.7 kJ/mol)**

{"isomer": "C=Cc1ccc(CCl)o1", "delta_h_relative_to_the_lowest_isomer_listed_kj_per_mol": 52.4}
{"isomer": "COc1ccccc1Cl", "delta_h_relative_to_the_lowest_isomer_listed_kj_per_mol": 0.0}
{"isomer": "O=C/C=C/C=C/C=C\\Cl", "delta_h_relative_to_the_lowest_isomer_listed_kj_per_mol": 104.4}

**C9H16OSi (±0.9 kJ/mol)**

{"isomer": "C[Si](C)(C)/C=C/C=C\\C=C/O", "delta_h_relative_to_the_lowest_isomer_listed_kj_per_mol": 5.7}
{"isomer": "C[Si](C)(C)/C=C/C=C\\C=C\\O", "delta_h_relative_to_the_lowest_isomer_listed_kj_per_mol": 8.0}
{"isomer": "C[Si](C)(C)/C=C/C=C/C=C/O", "delta_h_relative_to_the_lowest_isomer_listed_kj_per_mol": 3.4}
{"isomer": "C[Si](C)(C)/C=C/C=C/C=C\\O", "delta_h_relative_to_the_lowest_isomer_listed_kj_per_mol": 0.0}